**Vibrations (computed, gas phase, harmonic)**

OB(O)[C@H]1OCC[C@H]2CCC[C@]21/C=N/[C@H]1C[C@@H]2CCCC[C@H]2CN1, C18H31BN2O3:

Harmonic vibrations (cm^-1): 12, 35, 39, 60, 78, 86, 96, 103, 127, 151, 167, 202, 207, 220, 250, 258, 271, 298, 307, 308, 325, 344, 378, 406, 426, 437, 460, 487, 497, 498, 514, 521, 549, 566, 585, 630, 648, 679, 707, 745, 750, 768, 776, 829, 834, 846, 866, 878, 880, 884, 896, 905, 911, 932, 939, 947, 951, 964, 988, 1003, 1012, 1020, 1029, 1034, 1039, 1058, 1062, 1069, 1084, 1107, 1109, 1116, 1120, 1127, 1141, 1143, 1152, 1166, 1180, 1190, 1203, 1207, 1227, 1235, 1239, 1252, 1267, 1270, 1277, 1286, 1294, 1303, 1314, 1319, 1319, 1334, 1340, 1341, 1348, 1355, 1364, 1369, 1370, 1374, 1377, 1384, 1388, 1389, 1396, 1402, 1408, 1413, 1423, 1431, 1476, 1486, 1487, 1489, 1492, 1494, 1495, 1499, 1500, 1507, 1511, 1516, 1525, 1714, 2973, 2975, 2985, 2993, 3010, 3013, 3014, 3018, 3025, 3028, 3033, 3036, 3041, 3042, 3045, 3046, 3049, 3057, 3066, 3066, 3076, 3086, 3088, 3091, 3096, 3098, 3100, 3109, 3458, 3516, 3808
Zero-point energy: 13.380 eV
Entropy at 298.15 K (vibrations below 60 cm^-1 counted as 60): 639.7 J/(mol K)
Rotational constants (GHz): 0.458, 0.136, 0.128

OB(O)[C@H]1OCC[C@H]2CCC[C@]21/C=N/[C@@H]1C[C@@H]2CCCC[C@H]2CN1, C18H31BN2O3:

Harmonic vibrations (cm^-1): 14, 31, 32, 53, 57, 69, 100, 123, 133, 149, 170, 192, 204, 220, 237, 249, 262, 290, 297, 329, 332, 342, 376, 401, 405, 445, 449, 470, 472, 495, 498, 515, 552, 558, 570, 603, 620, 649, 685, 691, 740, 759, 774, 809, 815, 831, 834, 860, 867, 873, 897, 913, 922, 931, 935, 954, 957, 970, 984, 1000, 1016, 1024, 1038, 1044, 1057, 1059, 1066, 1075, 1081, 1094, 1096, 1100, 1122, 1127, 1131, 1136, 1152, 1159, 1169, 1170, 1191, 1194, 1205, 1238, 1248, 1253, 1264, 1268, 1275, 1281, 1292, 1295, 1309, 1313, 1318, 1327, 1336, 1339, 1350, 1353, 1357, 1360, 1368, 1373, 1375, 1382, 1386, 1388, 1392, 1401, 1407, 1409, 1414, 1425, 1456, 1474, 1485, 1487, 1491, 1493, 1494, 1497, 1500, 1503, 1507, 1516, 1524, 1718, 2950, 2960, 2965, 2977, 3006, 3009, 3010, 3014, 3016, 3016, 3018, 3021, 3024, 3046, 3050, 3060, 3061, 3065, 3066, 3073, 3076, 3078, 3081, 3081, 3087, 3095, 3102, 3117, 3496, 3787, 3851
Zero-point energy: 13.350 eV
Entropy at 298.15 K (vibrations below 60 cm^-1 counted as 60): 647.8 J/(mol K)
Rotational constants (GHz): 0.520, 0.097, 0.095

OB(O)[C@H]1OCC[C@H]2CCC[C@]21/C=N\[C@H]1C[C@@H]2CCCC[C@H]2CN1, C18H31BN2O3:

Harmonic vibrations (cm^-1): 20, 37, 48, 64, 67, 85, 112, 132, 142, 166, 179, 193, 202, 221, 234, 285, 294, 313, 319, 338, 344, 376, 386, 396, 415, 430, 458, 472, 489, 494, 502, 527, 544, 556, 575, 604, 631, 668, 689, 701, 738, 749, 776, 815, 825, 840, 844, 860, 865, 872, 879, 898, 914, 926, 936, 942, 944, 972, 976, 984, 1001, 1012, 1017, 1029, 1030, 1042, 1046, 1061, 1062, 1076, 1077, 1097, 1113, 1127, 1138, 1146, 1154, 1160, 1171, 1179, 1190, 1201, 1211, 1225, 1234, 1252, 1262, 1269, 1276, 1284, 1284, 1292, 1309, 1313, 1320, 1333, 1338, 1340, 1349, 1358, 1363, 1368, 1370, 1376, 1381, 1383, 1389, 1390, 1404, 1411, 1411, 1425, 1427, 1453, 1457, 1477, 1488, 1490, 1492, 1493, 1496, 1499, 1501, 1505, 1508, 1517, 1526, 1708, 2966, 2983, 2991, 3000, 3007, 3012, 3013, 3014, 3016, 3019, 3028, 3030, 3031, 3040, 3045, 3046, 3055, 3058, 3068, 3069, 3075, 3076, 3082, 3096, 3096, 3098, 3106, 3152, 3522, 3791, 3846
Zero-point energy: 13.377 eV
Entropy at 298.15 K (vibrations below 60 cm^-1 counted as 60): 635.3 J/(mol K)
Rotational constants (GHz): 0.465, 0.136, 0.117

CCC[P@H]C(F)F, C4H9F2P:

Harmonic vibrations (cm^-1): 35, 73, 88, 206, 209, 253, 301, 341, 415, 570, 691, 712, 736, 809, 848, 888, 930, 1049, 1064, 1081, 1111, 1129, 1249, 1254, 1340, 1352, 1367, 1384, 1418, 1468, 1501, 1507, 1515, 2411, 3036, 3036, 3044, 3080, 3082, 3102, 3115, 3120
Zero-point energy: 3.467 eV
Entropy at 298.15 K (vibrations below 60 cm^-1 counted as 60): 390.5 J/(mol K)
Rotational constants (GHz): 2.948, 1.264, 1.120

C#Cc1cn[nH]c1[N+](=O)[O-], C5H3N3O2:

Harmonic vibrations (cm^-1): 68, 116, 168, 198, 231, 410, 437, 451, 568, 576, 635, 642, 650, 671, 706, 770, 838, 885, 953, 1125, 1154, 1226, 1300, 1365, 1379, 1436, 1515, 1590, 1622, 2186, 3271, 3462, 3660
Zero-point energy: 2.248 eV
Entropy at 298.15 K (vibrations below 60 cm^-1 counted as 60): 377.2 J/(mol K)
Rotational constants (GHz): 1.812, 1.506, 0.822

CC(C)[C@@H]1C[C@H]2C[C@H](OC(=O)c3cccc([N+](=O)[O-])c3)C[C@@H]2C1, C18H23NO4:

Harmonic vibrations (cm^-1): 11, 17, 39, 48, 51, 68, 87, 92, 147, 154, 182, 201, 211, 222, 225, 251, 280, 312, 327, 335, 353, 364, 410, 426, 434, 446, 474, 493, 502, 522, 556, 605, 609, 657, 670, 678, 734, 740, 783, 791, 837, 838, 840, 860, 882, 898, 919, 931, 946, 952, 953, 968, 972, 978, 999, 1009, 1018, 1018, 1022, 1044, 1080, 1098, 1098, 1110, 1126, 1145, 1145, 1157, 1167, 1168, 1180, 1193, 1203, 1242, 1255, 1277, 1280, 1287, 1292, 1301, 1317, 1323, 1327, 1334, 1335, 1348, 1353, 1370, 1387, 1389, 1400, 1402, 1405, 1414, 1422, 1466, 1487, 1492, 1493, 1496, 1501, 1503, 1512, 1518, 1519, 1593, 1632, 1668, 1775, 2979, 2993, 2994, 3014, 3023, 3026, 3029, 3045, 3047, 3049, 3095, 3097, 3100, 3102, 3103, 3117, 3117, 3118, 3130, 3204, 3218, 3236, 3248
Zero-point energy: 10.567 eV
Entropy at 298.15 K (vibrations below 60 cm^-1 counted as 60): 631.6 J/(mol K)
Rotational constants (GHz): 0.436, 0.104, 0.091